Calculated geometry (isolated molecules, Å, at the energy minimum)

40
C15H16N8O
C -0.0767 -2.2550 -0.4797
H -0.3661 0.6837 0.2237
C 0.3669 -2.9030 1.8680
C 2.2499 -0.1550 0.0519
C -2.3919 0.8033 0.6510
H 3.3148 -0.0530 -0.1673
N -3.6486 2.8623 0.2110
C 2.0090 1.9215 -0.8537
H 2.8528 -3.3695 0.2371
H 1.8046 4.8788 -1.9917
H -2.3026 -1.8774 -0.6929
C 2.0917 3.8923 -1.6761
C 1.8553 -1.4483 0.6770
H 2.8749 -2.2466 -1.1105
N -1.5452 2.9851 -0.3439
C -2.4672 2.2059 0.1641
H -1.5001 -1.2314 2.0479
N 1.4502 0.7948 -0.2435
C 2.2576 -2.6368 -0.3019
C 0.3897 -3.7856 2.6900
N 3.2886 3.3722 -1.8066
H 0.7621 -4.2434 -0.3751
N 3.2356 2.1007 -1.2783
H 2.4358 -1.5381 1.5970
H 1.0291 -3.4674 -1.9415
C 0.3693 -1.7939 0.9045
N -1.1965 0.2120 0.5869
H 0.4010 -4.5635 3.4127
O -3.4196 0.2846 1.0760
C -1.0676 -1.1450 1.0549
C 0.9515 -3.2930 -0.8708
C -1.5429 -2.2113 0.0076
H 0.0559 -1.3827 -1.1265
H 0.2539 3.1005 -0.8452
N -2.1353 4.1938 -0.6421
H -4.5009 2.4599 0.5647
H -4.1317 4.8665 -0.4022
C -3.3946 4.0914 -0.2989
H -1.8583 -3.1249 0.5052
N 1.2456 3.0156 -1.0829
SMILES: C#C[C@]12[C@@H](CC[C@H]1/C=N/c1nnc[nH]1)C[C@@H]2NC(=O)c1nnc[nH]1